Geometry and vibrations of O=C(Cc1ccc(Cl)cc1)OCO, C9H9ClO3 (calculated, isolated molecules, Å, at the energy minimum)

Vibrational wavenumbers, cm⁻¹: 13, 27, 41, 99, 146, 158, 223, 291, 306, 351, 385, 414, 417, 497, 526, 576, 611, 642, 700, 716, 792, 826, 842, 857, 889, 960, 967, 983, 1008, 1037, 1075, 1118, 1120, 1135, 1162, 1198, 1224, 1290, 1310, 1317, 1331, 1347, 1422, 1440, 1462, 1483, 1521, 1531, 1623, 1646, 1777, 3075, 3084, 3146, 3179, 3185, 3186, 3213, 3214, 3799
Zero-point energy: 4.582 eV
Entropy at 298.15 K (vibrations below 60 cm^-1 counted as 60): 460.2 J/(mol K)
Rotational constants (GHz): 1.830, 0.280, 0.271

22
O=C(Cc1ccc(Cl)cc1)OCO C9H9ClO3
O 0.716 0.791 -2.338
C 1.094 0.684 -1.195
C 1.375 -0.625 -0.503
C 0.161 -1.053 0.286
C -0.907 -1.677 -0.358
C -2.044 -2.050 0.347
C -2.108 -1.794 1.710
Cl -3.517 -2.264 2.599
C -1.059 -1.171 2.372
C 0.071 -0.801 1.652
O 1.276 1.729 -0.376
C 0.903 2.995 -0.958
O 1.748 3.371 -1.980
H 2.231 -0.504 0.157
H 1.608 -1.358 -1.272
H -0.851 -1.870 -1.421
H -2.871 -2.536 -0.149
H -1.129 -0.983 3.433
H 0.889 -0.309 2.161
H 1.009 3.707 -0.150
H -0.132 2.909 -1.285
H 1.537 2.809 -2.732